## Computed reaction enthalpies from bond strengths (gas phase, 298.15 K, bond dissociation enthalpies in kJ/mol, ±3 kJ/mol)

ON=Cc1ccnc2ccc(NCc3ccccc3)nc12 + hydrogen fluoride (F) → fluorobenzene (Fc1ccccc1) + CNc1ccc2nccc(C=NO)c2n1; broken C-C in ON=Cc1ccnc2ccc(NCc3ccccc3)nc12 395.4, F-H in hydrogen fluoride (F) 570.3; formed C-F in fluorobenzene (Fc1ccccc1) 529.5, C-H in CNc1ccc2nccc(C=NO)c2n1 384.6; ΔH 965.7 - 914.1 = 51.6 kJ/mol

ON=Cc1ccncc1Cc1ccccn1 + hydrogen chloride (Cl) → ON=Cc1ccncc1C(Cl)c1ccccn1 + hydrogen ([H][H]); broken C-H in ON=Cc1ccncc1Cc1ccccn1 358.8, Cl-H in hydrogen chloride (Cl) 431.1; formed C-Cl in ON=Cc1ccncc1C(Cl)c1ccccn1 277.5, H-H in hydrogen ([H][H]) 435.4; ΔH 789.9 - 712.9 = 77.0 kJ/mol